Reaction thermochemistry, computed (gas phase, 298.15 K, ±3 kJ/mol):

reaction: type; ΔH (kJ/mol)
- CC(=O)N1C(=O)CC(=O)NC1=O + chlorine (ClCl) ⇌ CC(=O)N1C(=O)NC(=O)C(Cl)C1=O + hydrogen chloride (Cl): chlorination of a saturated carbon; -85.9
- CC(=O)N1C(=O)CC(=O)NC1=O + methane (C) ⇌ ethane (CC) + O=CN1C(=O)CC(=O)NC1=O: exchange of groups with methane; 38.6
- CC(=O)N1C(=O)CC(=O)NC1=O + chlorine (ClCl) ⇌ O=C1CC(=O)N(C(=O)CCl)C(=O)N1 + hydrogen chloride (Cl): chlorination of a saturated carbon; -97.6
- CC(C#N)C(C)(C)C + chlorine (ClCl) ⇌ CC(C)(C)C(C)(Cl)C#N + hydrogen chloride (Cl): chlorination of a saturated carbon; -108.1
- CC(C#N)C(C)(C)C + water (O) ⇌ CC(C(N)=O)C(C)(C)C: addition of water to the C≡N bond; -63.9
- CC(C#N)C(C)(C)C + chlorine (ClCl) ⇌ CC(C)(C)C(C#N)CCl + hydrogen chloride (Cl): chlorination of a saturated carbon; -108.2
- CC(C#N)C(C)(C)C + methane (C) ⇌ hydrogen cyanide (C#N) + CC(C)C(C)(C)C: exchange of groups with methane; 51.2
- COC(=O)C1CCCC(C(=O)O)N1 + chlorine (ClCl) ⇌ COC(=O)C1(Cl)CCCC(C(=O)O)N1 + hydrogen chloride (Cl): chlorination of a saturated carbon; -144.6
- COC(=O)C1CCCC(C(=O)O)N1 + chlorine (ClCl) ⇌ COC(=O)C1CCC(Cl)C(C(=O)O)N1 + hydrogen chloride (Cl): chlorination of a saturated carbon; -121.2
- COC(=O)C1CCCC(C(=O)O)N1 + methylamine (CN) ⇌ CNC(=O)C1CCCC(C(=O)OC)N1 + water (O): condensation of the acid with methylamine; -37.8
- COC(=O)C1CCCC(C(=O)O)N1 + water (O) ⇌ methanol (CO) + O=C(O)C1CCCC(C(=O)O)N1: hydrolysis of the C(=O)-O bond; 18.9
- COC(=O)C1CCCC(C(=O)O)N1 + methane (C) ⇌ CC1CCCC(C(=O)O)N1 + methyl formate (COC=O): exchange of groups with methane; 28.9
- COC(=O)C1CCCC(C(=O)O)N1 + methane (C) ⇌ COC(=O)C1CCCC(C)N1 + formic acid (O=CO): exchange of groups with methane; 29.6
- COC(=O)C1CCCC(C(=O)O)N1 + methanol (CO) ⇌ COC(=O)C1CCCC(C(=O)OC)N1 + water (O): esterification with methanol; -20.8
- COC(=O)C1CCCC(C(=O)O)N1 ⇌ COC(=O)C1CCCCN1 + carbon dioxide (O=C=O): loss of carbon dioxide; -23.1
- C=CN1CCC(CN)CC1 + hydrogen bromide (Br) ⇌ CC(Br)N1CCC(CN)CC1: addition of hydrogen bromide to the C=C bond; -85.6
- C=CN1CCC(CN)CC1 + chlorine (ClCl) ⇌ C=CN1CCC(CN)CC1Cl + hydrogen chloride (Cl): chlorination of a saturated carbon; -125.3
- C=CN1CCC(CN)CC1 + chlorine (ClCl) ⇌ C=CN1CCC(Cl)(CN)CC1 + hydrogen chloride (Cl): chlorination of a saturated carbon; -138.6
- C=CN1CCC(CN)CC1 + bromine (BrBr) ⇌ NCC1CCN(C(Br)CBr)CC1: addition of bromine to the C=C bond; -115.1
- C=CN1CCC(CN)CC1 + methane (C) ⇌ C=CN1CCC(C)CC1 + methylamine (CN): exchange of groups with methane; 18.1
- C=CN1CCC(CN)CC1 + water (O) ⇌ NCC1CCN(CCO)CC1: addition of water to the C=C bond; -23.6
- C=CN1CCC(CN)CC1 + water (O) ⇌ CC(O)N1CCC(CN)CC1: addition of water to the C=C bond; -46.6
- Clc1ccc(-c2ccccc2)[nH]1 + chlorine (ClCl) ⇌ Clc1cc(-c2ccccc2)[nH]c1Cl + hydrogen chloride (Cl): chlorination of the aromatic ring; -110.6
- Clc1ccc(-c2ccccc2)[nH]1 + nitric acid (O[N+](=O)[O-]) ⇌ O=[N+]([O-])c1cccc(-c2ccc(Cl)[nH]2)c1 + water (O): nitration of the aromatic ring with nitric acid; -126.8
- Clc1ccc(-c2ccccc2)[nH]1 + chlorine (ClCl) ⇌ Clc1ccc(-c2ccccc2Cl)[nH]1 + hydrogen chloride (Cl): chlorination of the aromatic ring; -119.2
- Clc1ccc(-c2ccccc2)[nH]1 + nitric acid (O[N+](=O)[O-]) ⇌ O=[N+]([O-])c1ccccc1-c1ccc(Cl)[nH]1 + water (O): nitration of the aromatic ring with nitric acid; -111.8
- CCc1ccc2ccc(OC(C)=O)cc2n1 + methane (C) ⇌ ethane (CC) + CCc1ccc2ccc(OC=O)cc2n1: exchange of groups with methane; 43.0
- CCc1ccc2ccc(OC(C)=O)cc2n1 + nitric acid (O[N+](=O)[O-]) ⇌ CCc1ccc2c([N+](=O)[O-])cc(OC(C)=O)cc2n1 + water (O): nitration of the aromatic ring with nitric acid; -110.1
- CCc1ccc2ccc(OC(C)=O)cc2n1 + chlorine (ClCl) ⇌ CCc1ccc2c(Cl)cc(OC(C)=O)cc2n1 + hydrogen chloride (Cl): chlorination of the aromatic ring; -120.5
- CCc1ccc2ccc(OC(C)=O)cc2n1 + chlorine (ClCl) ⇌ CC(=O)Oc1ccc2ccc(CCCl)nc2c1 + hydrogen chloride (Cl): chlorination of a saturated carbon; -121.1
- CCc1ccc2ccc(OC(C)=O)cc2n1 + chlorine (ClCl) ⇌ CC(=O)Oc1ccc2ccc(C(C)Cl)nc2c1 + hydrogen chloride (Cl): chlorination of a saturated carbon; -126.0
- CCc1ccc2ccc(OC(C)=O)cc2n1 + nitric acid (O[N+](=O)[O-]) ⇌ CCc1cc([N+](=O)[O-])c2ccc(OC(C)=O)cc2n1 + water (O): nitration of the aromatic ring with nitric acid; -106.7
- CCc1ccc2ccc(OC(C)=O)cc2n1 + water (O) ⇌ acetic acid (CC(=O)O) + CCc1ccc2ccc(O)cc2n1: hydrolysis of the C(=O)-O bond; -11.7
- CCc1ccc2ccc(OC(C)=O)cc2n1 + chlorine (ClCl) ⇌ CCc1cc(Cl)c2ccc(OC(C)=O)cc2n1 + hydrogen chloride (Cl): chlorination of the aromatic ring; -123.4